Conformers, computed (gas phase, atoms numbered as in the SMILES, hydrogens last, from a machine-learned potential, ±0.1 kcal/mol)

CC(=O)c1cscn1

{"conformer": "1", "shape": "C1-C2-C4-C5 180°", "relative_energy_kcal_per_mol": 0.00}
{"conformer": "2", "shape": "C1-C2-C4-C5 1°", "relative_energy_kcal_per_mol": 3.95}

CC(=O)c1nc(Br)cs1

{"conformer": "1", "shape": "C1-C2-C4-N5 0°", "relative_energy_kcal_per_mol": 0.00}
{"conformer": "2", "shape": "C1-C2-C4-N5 179°", "relative_energy_kcal_per_mol": 5.50}

CC(=O)c1nc(C(F)(F)F)cs1

{"conformer": "1", "shape": "C1-C2-C4-N5 0°; N5-C6-C7-F8 180°", "relative_energy_kcal_per_mol": 0.00}
{"conformer": "2", "shape": "C1-C2-C4-N5 -180°; N5-C6-C7-F8 -180°", "relative_energy_kcal_per_mol": 5.76}